Reaction enthalpies from bond strengths (computed, gas phase, 298.15 K, bond dissociation enthalpies in kcal/mol, ±0.6 kcal/mol):

Cc1nc2ccc(N(C)C)cc2[nH]1 + Cl → CN(C)c1ccc2nc(Cl)[nH]c2c1 + C; broken C-C in Cc1nc2ccc(N(C)C)cc2[nH]1 109.6, Cl-H in Cl 103.0; formed C-Cl in CN(C)c1ccc2nc(Cl)[nH]c2c1 98.1, C-H in C 104.7; ΔH 212.6 - 202.8 = 9.8 kcal/mol

Cc1nc2ccc(N)cc2[nH]1 + ClCl → Cc1nc2ccc(N)c(Cl)c2[nH]1 + Cl; broken C-H in Cc1nc2ccc(N)cc2[nH]1 114.0, Cl-Cl in ClCl 57.8; formed C-Cl in Cc1nc2ccc(N)c(Cl)c2[nH]1 99.9, H-Cl in Cl 103.0; ΔH 171.8 - 202.9 = -31.1 kcal/mol

Cc1nc2ccc(S(C)(=O)=O)cc2[nH]1 + Cl → CS(=O)(=O)c1ccc2nc(CCl)[nH]c2c1 + [H][H]; broken C-H in Cc1nc2ccc(S(C)(=O)=O)cc2[nH]1 91.3, Cl-H in Cl 103.0; formed C-Cl in CS(=O)(=O)c1ccc2nc(CCl)[nH]c2c1 71.5, H-H in [H][H] 104.1; ΔH 194.3 - 175.6 = 18.7 kcal/mol